# Reaction enthalpies from bond strengths, computed (isolated molecules, 298.15 K, bond dissociation enthalpies in kJ/mol, ±2 kJ/mol)

FC(F)C1COC1 + chloromethane, CCl → CC1COC1 + FC(F)Cl; broken C-C in FC(F)C1COC1 406, C-Cl in chloromethane, CCl 350; formed C-C in CC1COC1 383, C-Cl in FC(F)Cl 361; ΔH 756 - 744 = 12 kJ/mol

CC(=O)NCPc1ccc(F)cc1 + hydrogen, [H][H] → methane, C + O=CNCPc1ccc(F)cc1; broken C-C in CC(=O)NCPc1ccc(F)cc1 372, H-H in hydrogen, [H][H] 435; formed C-H in methane, C 438, C-H in O=CNCPc1ccc(F)cc1 395; ΔH 807 - 833 = -26 kJ/mol

CCC(NC(=O)c1ccccc1)SC + water, O → methanol, CO + CCC(S)NC(=O)c1ccccc1; broken C-S in CCC(NC(=O)c1ccccc1)SC 316, O-H in water, O 496; formed C-O in methanol, CO 384, S-H in CCC(S)NC(=O)c1ccccc1 371; ΔH 812 - 755 = 57 kJ/mol

CCc1cccc(C(=O)OCO)c1 + hydrogen peroxide, OO → water, O + CC(O)c1cccc(C(=O)OCO)c1; broken H-C in CCc1cccc(C(=O)OCO)c1 367, O-O in hydrogen peroxide, OO 210; formed H-O in water, O 496, C-O in CC(O)c1cccc(C(=O)OCO)c1 350; ΔH 577 - 846 = -269 kJ/mol